**(LiF)18 clusters by shape (machine-learned potential, ±0.4 kcal/mol), computed**

| shape | neighbours per atom | length × width × height (Å) | energy above the lowest of the shapes tried (kcal/mol) |
| --- | --- | --- | --- |
| hollow cage | 3.0 | 7.8 × 5.2 × 5.0 | 15.7 |
| stack of 6 rings of 6 atoms | 3.7 | 9.3 × 3.9 × 3.4 | 6.2 |
| block of 2 × 3 × 6 atoms | 4.0 | 9.4 × 4.0 × 2.2 | 7.8 |
| stack of 3 rings of 12 atoms | 3.3 | 7.4 × 7.0 × 3.8 | 37.8 |
| block of 3 × 3 × 4 atoms | 4.2 | 5.8 × 4.0 × 4.0 | 0.0 |

Lowest (Å):
Li 0.114 0.100 0.097
F -0.063 -0.081 1.855
Li 0.016 -0.003 3.812
F 0.021 0.000 5.633
F -0.057 1.888 -0.112
Li -0.064 1.883 1.896
F -0.111 1.878 3.721
Li 0.008 1.872 5.654
Li 0.100 3.676 0.107
F -0.078 3.847 1.867
Li 0.002 3.758 3.823
F 0.007 3.744 5.643
F 1.904 -0.056 -0.114
Li 1.900 -0.067 1.894
F 1.897 -0.115 3.718
Li 1.893 0.002 5.652
Li 1.896 1.896 -0.084
F 1.893 1.891 1.823
Li 1.891 1.885 3.786
F 1.886 1.879 5.700
F 1.889 3.849 -0.104
Li 1.885 3.850 1.905
F 1.881 3.886 3.730
Li 1.879 3.757 5.664
Li 3.691 0.114 0.103
F 3.864 -0.065 1.862
Li 3.778 0.012 3.819
F 3.766 0.015 5.639
F 3.849 1.903 -0.105
Li 3.852 1.899 1.903
F 3.891 1.893 3.727
Li 3.764 1.887 5.662
Li 3.676 3.690 0.112
F 3.849 3.862 1.874
Li 3.762 3.773 3.831
F 3.751 3.758 5.650

* * *

**(NaBr)18 clusters by shape (±0.017 eV)**

shape                         neighbours per atom  length × width × height (Å)  energy above the lowest of the shapes tried (eV)
block of 2 × 3 × 6 atoms      4.0                  14.4 × 5.9 × 3.3             0.37
hollow cage                   3.0                  12.1 × 8.2 × 7.6             2.59
stack of 6 rings of 6 atoms   3.7                  14.3 × 6.0 × 5.2             0.92
block of 3 × 3 × 4 atoms      4.2                  8.8 × 6.0 × 6.0              0.00
stack of 3 rings of 12 atoms  3.3                  11.1 × 10.8 × 5.8            2.70

Lowest (Å):
Na (0.18, 0.17, 0.27); Br (-0.04, -0.06, 2.97); Na (0.10, 0.08, 5.89); Br (0.07, 0.06, 8.67); Br (-0.05, 2.90, -0.09); Na (0.01, 2.90, 2.90); Br (-0.10, 2.90, 5.72); Na (0.08, 2.90, 8.62); Na (0.18, 5.63, 0.27); Br (-0.05, 5.86, 2.97); Na (0.08, 5.72, 5.89); Br (0.06, 5.75, 8.67); Br (2.91, -0.06, -0.09); Na (2.92, -0.00, 2.90); Br (2.92, -0.11, 5.72); Na (2.92, 0.08, 8.62); Na (2.91, 2.90, -0.02); Br (2.92, 2.90, 2.85); Na (2.92, 2.91, 5.84); Br (2.91, 2.91, 8.74); Br (2.90, 5.86, -0.09); Na (2.91, 5.81, 2.90); Br (2.91, 5.92, 5.72); Na (2.91, 5.74, 8.62); Na (5.64, 0.18, 0.27); Br (5.88, -0.05, 2.97); Na (5.74, 0.09, 5.89); Br (5.76, 0.07, 8.67); Br (5.87, 2.90, -0.09); Na (5.82, 2.91, 2.90); Br (5.93, 2.91, 5.72); Na (5.75, 2.91, 8.62); Na (5.63, 5.63, 0.26); Br (5.87, 5.87, 2.96); Na (5.73, 5.73, 5.88); Br (5.75, 5.76, 8.67)